One bond to hydrogen stretched or pressed: computed positions (Å) and forces (kcal/mol/Å, ±0.2); atoms in the order of the SMILES, hydrogens last

molecule	bond	relaxed length (Å)	length (Å)	force on H, away from its neighbour (kcal/mol/Å)	energy above the relaxed shape (kcal/mol)
CSC1=C[C@H]1CN	N7–H16	1.013	1.115	-73.4	4.2
S[C@H]1CCC=C[C@H]1c1ccncc1	C10–H24	1.083	0.953	152.7	8.7

CSC1=C[C@H]1CN:

atom x y z Fx Fy Fz
C1 1.425 -1.435 -2.150 0.0 -0.2 0.2
S2 1.747 -0.003 -1.105 0.2 0.2 0.1
C3 0.153 0.335 -0.607 -0.8 0.1 0.3
C4 -1.126 0.081 -0.601 1.1 0.6 0.3
C5 -0.679 1.248 0.240 0.0 -0.5 -0.4
C6 -0.631 1.174 1.760 2.7 -0.3 -1.3
N7 -0.319 -0.125 2.334 62.3 -19.7 -17.8
H8 0.760 -1.159 -2.963 -0.1 0.0 -0.2
H9 2.381 -1.758 -2.553 0.1 -0.1 -0.1
H10 0.987 -2.237 -1.562 0.0 0.1 0.0
H11 -1.947 -0.514 -0.951 -0.5 -0.3 -0.2
H12 -0.863 2.255 -0.135 -0.1 0.4 -0.1
H13 -1.595 1.500 2.158 0.0 -0.9 0.3
H14 0.110 1.890 2.123 -0.3 -0.1 -0.2
H15 -0.989 -0.812 2.012 2.2 -1.5 -2.0
H16 0.675 -0.471 1.967 -66.7 22.2 21.3

S[C@H]1CCC=C[C@H]1c1ccncc1:

atom x y z Fx Fy Fz
S1 0.518 -1.667 2.216 0.0 0.3 -0.4
C2 0.998 -1.270 0.511 0.3 -0.1 0.4
C3 0.158 -2.000 -0.527 -0.2 -0.1 0.0
C4 0.802 -1.878 -1.906 -0.2 0.3 -0.4
C5 1.311 -0.493 -2.175 0.1 0.6 0.3
C6 1.431 0.449 -1.238 0.2 -0.3 -0.4
C7 1.074 0.243 0.211 0.0 -0.1 0.3
C8 -0.185 0.997 0.582 0.7 -0.1 0.2
C9 -0.306 1.611 1.827 -0.7 -0.9 -2.3
C10 -1.485 2.269 2.154 17.7 -66.2 -130.5
N11 -2.538 2.359 1.337 -1.8 -0.9 -3.7
C12 -2.413 1.780 0.142 -1.1 0.7 0.2
C13 -1.274 1.103 -0.280 0.2 -0.2 0.1
H14 -0.729 -1.182 2.145 0.2 -0.3 0.1
H15 2.023 -1.650 0.457 -0.4 0.0 0.0
H16 0.051 -3.045 -0.245 0.1 0.0 0.0
H17 -0.844 -1.567 -0.538 0.0 -0.1 0.1
H18 0.089 -2.165 -2.682 0.1 0.0 0.1
H19 1.634 -2.584 -1.989 0.1 -0.2 0.0
H20 1.606 -0.261 -3.192 0.0 -0.1 0.2
H21 1.790 1.434 -1.510 0.0 -0.1 -0.1
H22 1.878 0.652 0.829 -0.2 0.0 -0.1
H23 0.506 1.568 2.539 -0.1 0.1 0.1
H24 -1.577 2.691 3.004 -15.2 67.8 136.0
H25 -3.268 1.865 -0.518 0.3 -0.1 0.0
H26 -1.235 0.682 -1.275 -0.1 0.0 0.0